A distorted molecule, calculated positions (Å) and forces (eV/Å, ±0.009). Atoms in the order of the SMILES, hydrogens last

N#C/C=C\C(=O)OCOc1ccccc1:

Energy above the relaxed shape: 0.55 eV

atom	x (Å)	y (Å)	z (Å)	Fx (eV/Å)	Fy (eV/Å)	Fz (eV/Å)
N1	2.83	1.46	0.68	-0.25	-2.44	2.00
C2	2.73	0.54	1.42	0.20	2.88	-2.57
C3	2.67	-0.50	2.37	1.93	2.19	2.15
C4	2.06	-1.64	2.32	-2.13	-3.82	-1.70
C5	1.28	-2.16	1.12	-0.91	-1.23	0.16
O6	0.71	-3.24	1.12	0.85	1.21	0.32
O7	1.24	-1.33	0.06	0.88	0.80	1.03
C8	0.44	-1.67	-1.05	0.44	-0.88	0.22
O9	-0.87	-1.34	-0.84	-1.14	-0.97	0.11
C10	-1.28	-0.05	-0.87	2.70	2.69	-0.58
C11	-0.32	1.03	-0.93	-2.44	-0.38	0.38
C12	-0.84	2.34	-0.98	1.81	-0.43	-0.20
C13	-2.18	2.60	-1.02	-1.29	-0.84	0.13
C14	-3.10	1.54	-0.96	2.97	-0.05	-0.31
C15	-2.61	0.25	-0.93	-1.69	-1.30	0.44
H16	3.20	-0.32	3.32	-0.16	0.21	-0.71
H17	2.11	-2.41	3.09	0.01	0.68	-0.18
H18	0.91	-1.13	-1.86	-0.15	0.10	-0.39
H19	0.47	-2.75	-1.15	-0.07	0.22	-0.29
H20	0.72	0.88	-0.85	0.64	-0.11	0.00
H21	-0.13	3.16	-1.01	-0.16	-0.18	0.03
H22	-2.52	3.60	-1.10	-0.24	0.66	0.05
H23	-4.11	1.72	-1.01	-2.14	0.33	-0.03
H24	-3.30	-0.62	-0.90	0.32	0.64	-0.07